## Reaction thermochemistry (computed, isolated molecules, 298.15 K, machine-learned potential, ±0.03 eV)

reaction	type	reaction enthalpy (eV)	ΔG (eV)
O=C(CS)OCF + C → CC(=O)OCF + CS	exchange of groups with methane	0.013	-0.088
O=C(CS)OCF + ClCl → O=C(CS)OC(F)Cl + Cl	chlorination of a saturated carbon	-1.236	-1.211
O=C(CS)OCF + C → CCS + O=COCF	exchange of groups with methane	0.321	0.243
O=C(CS)OCF + ClCl → O=C(OCF)C(S)Cl + Cl	chlorination of a saturated carbon	-1.060	-1.024
O=C(CS)OCF + O → O=C(O)CS + OCF	hydrolysis of the C(=O)-O bond	-0.011	-0.070
O=C(CS)OCS + ClCl → O=C(CS)OC(S)Cl + Cl	chlorination of a saturated carbon	-1.089	-1.065
O=C(CS)OCS + ClCl → O=C(OCS)C(S)Cl + Cl	chlorination of a saturated carbon	-1.073	-1.036
O=C(CS)OCS + O → O=C(O)CS + OCS	hydrolysis of the C(=O)-O bond	0.150	0.067
O=C(CS)OCS + C → CC(=O)OCS + CS	exchange of groups with methane	0.030	-0.079
O=C(CS)OCS + C → CCS + O=COCS	exchange of groups with methane	0.326	0.245
O=C(CS)OC[N+](=O)[O-] + ClCl → O=C(OC[N+](=O)[O-])C(S)Cl + Cl	chlorination of a saturated carbon	-1.040	-1.003
O=C(CS)OC[N+](=O)[O-] + ClCl → O=C(CS)OC(Cl)[N+](=O)[O-] + Cl	chlorination of a saturated carbon	-0.994	-0.964
O=C(CS)OC[N+](=O)[O-] + C → CC(=O)OC[N+](=O)[O-] + CS	exchange of groups with methane	0.000	-0.103
O=C(CS)OC[N+](=O)[O-] + C → CCS + O=COC[N+](=O)[O-]	exchange of groups with methane	0.340	0.255
O=C(CS)OC[N+](=O)[O-] + 3 [H][H] → NCOC(=O)CS + 2 O	reduction of the nitro group with hydrogen	-4.826	-4.691
O=C(CS)OC[N+](=O)[O-] + O → O=C(O)CS + O=[N+]([O-])CO	hydrolysis of the C(=O)-O bond	-0.008	-0.089
O=C(C[N+](=O)[O-])OCBr + C → CC[N+](=O)[O-] + O=COCBr	exchange of groups with methane	0.166	0.058
O=C(C[N+](=O)[O-])OCBr + 3 [H][H] → NCC(=O)OCBr + 2 O	reduction of the nitro group with hydrogen	-4.802	-4.671
O=C(C[N+](=O)[O-])OCBr + Cl → O=C(C[N+](=O)[O-])OCCl + Br	exchange of bromine for chlorine	0.060	0.056
O=C(C[N+](=O)[O-])OCBr + O → O=C(O)C[N+](=O)[O-] + OCBr	hydrolysis of the C(=O)-O bond	0.010	-0.062
O=C(C[N+](=O)[O-])OCBr + ClCl → O=C(OCBr)C(Cl)[N+](=O)[O-] + Cl	chlorination of a saturated carbon	-0.890	-0.858
O=C(C[N+](=O)[O-])OCBr + ClCl → O=C(C[N+](=O)[O-])OC(Cl)Br + Cl	chlorination of a saturated carbon	-1.033	-1.010
O=C(C[N+](=O)[O-])OCBr + N → NCOC(=O)C[N+](=O)[O-] + Br	exchange of bromine for amino	-0.191	-0.181
O=C(C[N+](=O)[O-])OCBr + C → CC(=O)OCBr + C[N+](=O)[O-]	exchange of groups with methane	-0.086	-0.241